Electron affinities of radicals, computed (isolated molecules, 298.15 K, machine-learned potential, ±0.02 eV)

radical,anion,electron affinity (eV)
[CH2]C(=O)NCC(C)C1CC1,[CH2-]C(=O)NCC(C)C1CC1,1.606
[CH2]C(=O)NCC(C)CN,[CH2-]C(=O)NCC(C)CN,1.728
[CH2]C(=O)NCC(C)Cl,[CH2-]C(=O)NCC(C)Cl,1.749
[CH2]C(=O)NCC(C)C=O,[CH2-]C(=O)NCC(C)C=O,1.755
[CH2]C(=O)NCC(C)O,[CH2-]C(=O)NCC(C)O,1.802
C[C](CNC(C)=O)C(N)=O,CC(=O)NC[C-](C)C(N)=O,1.815
[CH2]C(=O)NCC(C)S(C)(=O)=O,[CH2-]C(=O)NCC(C)S(C)(=O)=O,1.960
[CH2]C(=O)NCC(C)OO,[CH2-]C(=O)NCC(C)OO,2.005
[CH2]C(=O)NCC(C)C(N)=O,[CH2-]C(=O)NCC(C)C(N)=O,2.064
CC(=O)NCC(C)O[O],CC(=O)NCC(C)O[O-],2.186
C[C](CNC(C)=O)S(C)(=O)=O,CC(=O)NC[C-](C)S(C)(=O)=O,2.195
C[C](C=O)CNC(C)=O,CC(=O)NC[C-](C)C=O,2.242
CC(=O)NCC(C)[O],CC(=O)NCC(C)[O-],2.592
[CH2]S(=O)(=O)C(C)CNC(C)=O,[CH2-]S(=O)(=O)C(C)CNC(C)=O,2.674
CC(=O)[N]CC(C)C1CC1,CC(=O)[N-]CC(C)C1CC1,2.674
CC(=O)[N]CC(C)CN,CC(=O)[N-]CC(C)CN,2.853
CC(=O)[N]CC(C)C=O,CC(=O)[N-]CC(C)C=O,2.989
CC(=O)[N]CC(C)Cl,CC(=O)[N-]CC(C)Cl,2.991
CC(=O)[N]CC(C)O,CC(=O)[N-]CC(C)O,3.024
CC(=O)[N]CC(C)OO,CC(=O)[N-]CC(C)OO,3.228
CC(=O)[N]CC(C)C(N)=O,CC(=O)[N-]CC(C)C(N)=O,3.260
CC(=O)[N]CC(C)S(C)(=O)=O,CC(=O)[N-]CC(C)S(C)(=O)=O,3.305
CC(=O)NCC(C)C([NH])=O,CC(=O)NCC(C)C([NH-])=O,3.419